Computed heats of reaction (gas phase, 298.15 K, ±0.04 eV)

reaction: heat of reaction (eV); ΔG (eV)
OCC(Cc1ccccc1)Cc1ccc(F)cc1 + ClCl ⇌ OCC(Cc1ccccc1)Cc1ccc(F)c(Cl)c1 + Cl: -1.170; -1.131
OCC(Cc1ccccc1)Cc1ccc(F)cc1 + ClCl ⇌ OC(Cl)C(Cc1ccccc1)Cc1ccc(F)cc1 + Cl: -1.523; -1.456
OCC(Cc1ccccc1)Cc1ccc(F)cc1 + ClCl ⇌ OCC(Cc1ccc(F)cc1)Cc1ccc(Cl)cc1 + Cl: -1.256; -1.200
OCC(Cc1ccccc1)Cc1ccc(F)cc1 + O[N+](=O)[O-] ⇌ O=[N+]([O-])c1cc(F)ccc1CC(CO)Cc1ccccc1 + O: -1.207; -1.099
OCC(Cc1ccco1)c1ccco1 ⇌ C=C(Cc1ccco1)c1ccco1 + O: 0.261; -0.217
OCC(Cc1ccco1)c1ccco1 + ClCl ⇌ OCC(c1ccco1)C(Cl)c1ccco1 + Cl: -1.213; -1.169
OCC(Cc1ccco1)c1ccco1 + C ⇌ CC(Cc1ccco1)c1ccco1 + CO: 0.281; 0.202
OCC(Cc1ccco1)c1ccco1 ⇌ O=CC(Cc1ccco1)c1ccco1 + [H][H]: 0.801; 0.413